## Conformers, calculated (isolated molecules, atoms numbered as in the SMILES, hydrogens last, from a machine-learned potential, ±0.4 kJ/mol)

### NS(=O)(=O)[C@H]1[C@H]2[C@H](CCN2/C=N/O)S[C@H]1C(F)F

| conformer | shape | ΔE (kJ/mol) |
| --- | --- | --- |
| 1 | H19-N1-S2-O3 -45°; N1-S2-C5-C6 63°; C9-N10-C11-N12 -163°; C11-N12-O13-H29 -175°; S14-C15-C16-F17 -61°; hydrogen bond N1-H···N12 2.01 Å | 0.0 |
| 2 | H19-N1-S2-O3 -16°; N1-S2-C5-C6 71°; C9-N10-C11-N12 -166°; C11-N12-O13-H29 179°; S14-C15-C16-F17 -175° | 1.4 |
| 3 | H19-N1-S2-O3 26°; N1-S2-C5-C6 -66°; C9-N10-C11-N12 -163°; C11-N12-O13-H29 -177°; S14-C15-C16-F17 -69° | 4.4 |
| 4 | H19-N1-S2-O3 120°; N1-S2-C5-C6 74°; C9-N10-C11-N12 14°; C11-N12-O13-H29 -177°; S14-C15-C16-F17 -176° | 7.2 |
| 5 | H19-N1-S2-O3 30°; N1-S2-C5-C6 -66°; C9-N10-C11-N12 15°; C11-N12-O13-H29 -178°; S14-C15-C16-F17 -68° | 9.0 |

### NS(=O)(=O)[C@H]1[C@H]2[C@H](CCN2/C=N/O)S[C@@H]1C(F)F

| conformer | shape | ΔE (kJ/mol) |
| --- | --- | --- |
| 1 | H19-N1-S2-O3 7°; N1-S2-C5-C6 177°; C9-N10-C11-N12 -159°; C11-N12-O13-H29 -177°; S14-C15-C16-F17 63° | 0.0 |
| 2 | H19-N1-S2-O3 26°; N1-S2-C5-C6 67°; C9-N10-C11-N12 -165°; C11-N12-O13-H29 -170°; S14-C15-C16-F17 56°; hydrogen bond N1-H···N12 2.08 Å | 0.2 |
| 3 | H19-N1-S2-O3 -143°; N1-S2-C5-C6 69°; C9-N10-C11-N12 -161°; C11-N12-O13-H29 180°; S14-C15-C16-F17 -180° | 0.5 |
| 4 | H19-N1-S2-O3 3°; N1-S2-C5-C6 179°; C9-N10-C11-N12 15°; C11-N12-O13-H29 -178°; S14-C15-C16-F17 -179° | 3.3 |
| 5 | H19-N1-S2-O3 -113°; N1-S2-C5-C6 -54°; C9-N10-C11-N12 -161°; C11-N12-O13-H29 178°; S14-C15-C16-F17 64° | 3.9 |

### NS(=O)(=O)[C@H]1[C@H]2[C@H](CCN2/C=N\O)S[C@@H]1C(F)F

| conformer | shape | ΔE (kJ/mol) |
| --- | --- | --- |
| 1 | H19-N1-S2-O3 -113°; N1-S2-C5-C6 62°; C9-N10-C11-N12 -169°; C11-N12-O13-H29 170°; S14-C15-C16-F17 -62°; hydrogen bond N1-H···O13 2.02 Å | 0.0 |
| 2 | H19-N1-S2-O3 12°; N1-S2-C5-C6 79°; C9-N10-C11-N12 35°; C11-N12-O13-H29 -179°; S14-C15-C16-F17 -64° | 2.7 |
| 3 | H19-N1-S2-O3 -3°; N1-S2-C5-C6 70°; C9-N10-C11-N12 -167°; C11-N12-O13-H29 179°; S14-C15-C16-F17 175° | 5.8 |
| 4 | H19-N1-S2-O3 -6°; N1-S2-C5-C6 65°; C9-N10-C11-N12 29°; C11-N12-O13-H29 176°; S14-C15-C16-F17 -64° | 8.8 |

### NS(=O)(=O)[C@H]1[C@H](/C=N/O)C[C@H]([N+](=O)[O-])C[C@H]1[N+](=O)[O-]

| conformer | shape | ΔE (kJ/mol) |
| --- | --- | --- |
| 1 | H20-N1-S2-O3 132°; N1-S2-C5-C6 -53°; C5-C6-C7-N8 125°; C7-N8-O9-H25 -180°; C10-C11-N12-O13 -69°; S2 on C5 equatorial; C7 on C6 equatorial; N12 on C11 equatorial; N17 on C16 axial | 0.0 |
| 2 | H20-N1-S2-O3 -149°; N1-S2-C5-C6 -170°; C5-C6-C7-N8 -110°; C7-N8-O9-H25 179°; C10-C11-N12-O13 -80°; S2 on C5 equatorial; C7 on C6 equatorial; N12 on C11 equatorial; N17 on C16 axial | 1.9 |
| 3 | H20-N1-S2-O3 117°; N1-S2-C5-C6 -172°; C5-C6-C7-N8 132°; C7-N8-O9-H25 177°; C10-C11-N12-O13 -71°; S2 on C5 equatorial; C7 on C6 equatorial; N12 on C11 equatorial; N17 on C16 axial | 4.3 |
| 4 | H20-N1-S2-O3 143°; N1-S2-C5-C6 -58°; C5-C6-C7-N8 -105°; C7-N8-O9-H25 180°; C10-C11-N12-O13 -81°; S2 on C5 equatorial; C7 on C6 equatorial; N12 on C11 equatorial; N17 on C16 axial | 5.0 |
| 5 | H20-N1-S2-O3 -7°; N1-S2-C5-C6 93°; C5-C6-C7-N8 -101°; C7-N8-O9-H25 178°; C10-C11-N12-O13 83°; S2 on C5 equatorial; C7 on C6 equatorial; N12 on C11 equatorial; N17 on C16 axial | 9.2 |

### NS(=O)(=O)[C@H]1[C@H](/C=N/O)C[C@@H]([N+](=O)[O-])C[C@H]1[N+](=O)[O-]

| conformer | shape | ΔE (kJ/mol) |
| --- | --- | --- |
| 1 | H20-N1-S2-O3 -101°; N1-S2-C5-C6 -32°; C5-C6-C7-N8 -110°; C7-N8-O9-H25 180°; C10-C11-N12-O13 163°; S2 on C5 equatorial; C7 on C6 equatorial; N12 on C11 axial; N17 on C16 axial; hydrogen bond N1-H···O19 2.27 Å | 0.0 |
| 2 | H20-N1-S2-O3 -14°; N1-S2-C5-C6 -172°; C5-C6-C7-N8 132°; C7-N8-O9-H25 177°; C10-C11-N12-O13 -8°; S2 on C5 equatorial; C7 on C6 equatorial; N12 on C11 axial; N17 on C16 axial | 10.0 |
| 3 | H20-N1-S2-O3 -37°; N1-S2-C5-C6 103°; C5-C6-C7-N8 -22°; C7-N8-O9-H25 179°; C10-C11-N12-O13 164°; S2 on C5 equatorial; C7 on C6 equatorial; N12 on C11 axial; N17 on C16 axial; hydrogen bond N1-H···N8 2.24 Å | 10.2 |
| 4 | H20-N1-S2-O3 144°; N1-S2-C5-C6 69°; C5-C6-C7-N8 121°; C7-N8-O9-H25 -176°; C10-C11-N12-O13 -12°; S2 on C5 equatorial; C7 on C6 equatorial; N12 on C11 axial; N17 on C16 axial | 13.2 |
| 5 | H20-N1-S2-O3 -13°; N1-S2-C5-C6 -175°; C5-C6-C7-N8 -110°; C7-N8-O9-H25 178°; C10-C11-N12-O13 34° | 17.5 |

### NS(=O)(=O)[C@H]1[C@@H](/C=N/O)C[C@H]([N+](=O)[O-])C[C@@H]1[N+](=O)[O-]

| conformer | shape | ΔE (kJ/mol) |
| --- | --- | --- |
| 1 | H20-N1-S2-O3 -4°; N1-S2-C5-C6 165°; C5-C6-C7-N8 119°; C7-N8-O9-H25 -179°; C10-C11-N12-O13 -55°; S2 on C5 equatorial; C7 on C6 axial; N12 on C11 equatorial; N17 on C16 equatorial | 0.0 |
| 2 | H20-N1-S2-O3 132°; N1-S2-C5-C6 168°; C5-C6-C7-N8 -137°; C7-N8-O9-H25 -177°; C10-C11-N12-O13 122°; S2 on C5 equatorial; C7 on C6 axial; N12 on C11 equatorial; N17 on C16 equatorial | 8.6 |
| 3 | H20-N1-S2-O3 127°; N1-S2-C5-C6 -73°; C5-C6-C7-N8 -124°; C7-N8-O9-H25 178°; C10-C11-N12-O13 120°; S2 on C5 equatorial; C7 on C6 axial; N12 on C11 equatorial; N17 on C16 equatorial | 9.8 |
| 4 | H20-N1-S2-O3 147°; N1-S2-C5-C6 47°; C5-C6-C7-N8 -122°; C7-N8-O9-H25 179°; C10-C11-N12-O13 -58°; S2 on C5 equatorial; C7 on C6 axial; N12 on C11 equatorial; N17 on C16 equatorial | 12.0 |